**Calculated enthalpies of homolysis (isolated molecules, 298.15 K, ±1.9 kJ/mol)**

**N#Cc1c[nH]nn1**

bond: radicals formed | enthalpy of homolysis (kJ/mol)
C-C: [C]#N + [c]1c[nH]nn1 | 576
C-H: N#Cc1[c][nH]nn1 + [H] | 514
N-H: N#CC1=C[N]N=N1 + [H] | 461

**O=CN1CCOCC1**

C-N: [CH]=O + C1COCC[N]1 | 392
C-H: O=[C]N1CCOCC1 + [H] | 395
C-H: O=CN1[CH]COCC1 + [H] | 395
C-H: O=CN1C[CH]OCC1 + [H] | 407

**CSCC1CCC1**

C-S: [CH3] + [S]CC1CCC1 | 307
C-S: C[S] + [CH2]C1CCC1 | 302
C-C: [CH2]SC + [CH]1CCC1 | 347
C-H: [CH2]SCC1CCC1 + [H] | 390
C-H: CS[CH]C1CCC1 + [H] | 385
C-H: CSC[C]1CCC1 + [H] | 408
C-H: CSCC1[CH]CC1 + [H] | 421
C-H: CSCC1C[CH]C1 + [H] | 418

**O=C(CC1CC1)NCS**

C-C: O=[C]NCS + [CH2]C1CC1 | 363
C-C: [CH2]C(=O)NCS + [CH]1CC1 | 400
C-N: O=[C]CC1CC1 + [NH]CS | 407
C-N: [NH]C(=O)CC1CC1 + [CH2]S | 382
C-S: [CH2]NC(=O)CC1CC1 + [SH] | 289
C-H: O=C([CH]C1CC1)NCS + [H] | 382
C-H: O=C(C[C]1CC1)NCS + [H] | 445
C-H: O=C(CC1[CH]C1)NCS + [H] | 457
N-H: O=C(CC1CC1)[N]CS + [H] | 453
C-H: O=C(CC1CC1)N[CH]S + [H] | 391
S-H: O=C(CC1CC1)NC[S] + [H] | 370

**CC(O)(O)C(F)(F)F**

C-C: [CH3] + O[C](O)C(F)(F)F | 380
C-O: C[C](O)C(F)(F)F + [OH] | 409
C-C: C[C](O)O + F[C](F)F | 396
C-F: CC(O)(O)[C](F)F + [F] | 533
C-H: [CH2]C(O)(O)C(F)(F)F + [H] | 435
O-H: CC([O])(O)C(F)(F)F + [H] | 457

**CCc1csc(C)n1**

C-C: [CH3] + [CH2]c1csc(C)n1 | 327
C-C: [CH2]C + Cc1n[c]cs1 | 443
C-C: CCc1cs[c]n1 + [CH3] | 435
C-H: [CH2]Cc1csc(C)n1 + [H] | 427
C-H: C[CH]c1csc(C)n1 + [H] | 366
C-H: CCc1[c]sc(C)n1 + [H] | 495
C-H: [CH2]c1nc(CC)cs1 + [H] | 371

**C=CCCCCC1CC1**

C-C: [CH]=C + [CH2]CCCC1CC1 | 419
C-C: [CH2]C=C + [CH2]CCC1CC1 | 312
C-C: [CH2]CC=C + [CH2]CC1CC1 | 373
C-C: [CH2]CCC=C + [CH2]C1CC1 | 361
C-C: [CH2]CCCC=C + [CH]1CC1 | 411
C-H: [CH]=CCCCCC1CC1 + [H] | 466
C-H: C=[C]CCCCC1CC1 + [H] | 451
C-H: C=C[CH]CCCC1CC1 + [H] | 357
C-H: C=CC[CH]CCC1CC1 + [H] | 415
C-H: C=CCC[CH]CC1CC1 + [H] | 414
C-H: C=CCCC[CH]C1CC1 + [H] | 407
C-H: C=CCCCC[C]1CC1 + [H] | 444
C-H: C=CCCCCC1[CH]C1 + [H] | 456

**ClCCCC1CC1**

C-Cl: [Cl] + [CH2]CCC1CC1 | 358
C-C: [CH2]Cl + [CH2]CC1CC1 | 373
C-C: [CH2]CCl + [CH2]C1CC1 | 363
C-C: [CH2]CCCl + [CH]1CC1 | 414
C-H: Cl[CH]CCC1CC1 + [H] | 409
C-H: ClC[CH]CC1CC1 + [H] | 410
C-H: ClCC[CH]C1CC1 + [H] | 408
C-H: ClCCC[C]1CC1 + [H] | 444
C-H: ClCCCC1[CH]C1 + [H] | 455